Distorted molecules, calculated positions (Å) and forces (meV/Å, ±9). Atoms in the order of the SMILES, hydrogens last

## C=C[C@H](CC(=O)O)C(=O)O

Energy above the relaxed shape: 4590 meV

18
positions, forces
C 0.879 2.694 0.391 -5315 704 2295
C -0.106 1.698 0.425 5413 883 -1794
C 0.227 0.271 -0.047 3713 2871 10661
C -0.590 -0.198 -0.968 3087 -3959 -10771
C -0.212 -1.673 -1.404 7614 1850 10530
O 0.702 -2.345 -0.748 -3511 2433 -3017
O -0.886 -2.059 -2.297 -3761 -7177 -7738
C -0.099 -0.526 1.296 -1307 -1920 1738
O -1.223 -1.013 1.441 2806 1087 498
O 1.003 -0.715 2.334 -4136 -77 -848
H 0.634 3.743 0.797 26 -1704 -851
H 1.890 2.546 0.425 2384 -986 -821
H -1.092 1.768 0.692 -2296 1030 468
H 1.269 0.056 0.086 941 276 -1912
H -1.566 -0.173 -0.969 -5034 644 873
H -0.273 0.306 -2.031 -934 -584 2149
H -0.590 -3.097 -2.512 -1019 3638 776
H 0.475 -1.120 3.128 1331 989 -2235

Bond to hydrogen, length, relaxed length, force on H away from its neighbour:
C1–H11 1.151 1.080 -1858
C1–H12 1.022 1.082 2473
C2–H13 1.024 1.085 2403
C3–H14 1.072 1.088 622
C4–H15 0.976 1.090 5048
C4–H16 1.218 1.090 -2360
O7–H17 1.101 0.965 -3857
O10–H18 1.036 0.966 -2778

## CC(=O)C[C@H]1C[C@H]1NC(C)=O

Energy above the relaxed shape: 1343 meV

24
positions, forces
C -1.573 -1.952 2.526 -2541 -428 -1908
C -0.657 -1.164 1.730 1765 2387 -1134
O 0.492 -1.471 1.443 -440 -723 358
C -1.127 0.211 1.199 -2628 -2598 -706
C -1.526 0.072 -0.279 1079 888 -926
C -1.310 1.284 -1.246 393 -511 1430
C -0.411 0.073 -1.342 -2343 -767 -2711
N 0.907 0.193 -0.964 2809 -1349 2854
C 1.907 0.833 -1.648 -1219 -55 275
C 3.336 0.832 -1.187 -3893 -3352 5142
O 1.578 1.437 -2.625 -1 1421 -2251
H -1.850 -1.467 3.406 -276 1123 1493
H -1.185 -2.897 2.785 235 -1203 -73
H -2.576 -1.970 1.926 1695 -466 985
H -1.971 0.567 1.774 -392 63 108
H -0.392 0.911 1.284 2274 1653 236
H -2.361 -0.572 -0.551 179 149 347
H -2.062 1.467 -1.984 -141 -3 -323
H -0.850 2.182 -0.798 -314 -664 -322
H -0.582 -0.606 -2.290 148 1314 1941
H 1.179 -0.433 -0.195 -111 500 -432
H 3.336 0.398 -0.076 374 868 -2277
H 3.873 0.226 -1.779 1947 -2216 -2066
H 3.718 1.746 -1.177 1401 3969 -39

Bond to hydrogen, length, relaxed length, force on H away from its neighbour:
C1–H12 1.042 1.092 1856
C1–H13 1.054 1.085 1147
C1–H14 1.169 1.091 -1953
C4–H15 1.082 1.091 384
C4–H16 1.019 1.089 2797
C5–H17 1.089 1.082 -312
C6–H18 1.069 1.078 322
C6–H19 1.104 1.079 -802
C7–H20 1.179 1.082 -2340
N8–H21 1.028 1.009 -657
C10–H22 1.193 1.087 -2437
C10–H23 1.003 1.089 3601
C10–H24 0.991 1.086 4202

## COCC(O)(O)CCO

Energy above the relaxed shape: 392 meV

21
positions, forces
C -3.045 -1.291 -0.206 17 9 40
O -1.859 -0.646 -0.624 198 148 8
C -0.865 -0.647 0.383 -870 15 913
C 0.283 0.154 -0.093 1390 -2089 -4510
O 0.778 -0.601 -1.347 -270 581 1346
O -0.072 1.404 -0.537 -341 855 585
C 1.486 0.176 0.765 132 449 1138
C 2.655 0.994 0.233 -51 22 -159
O 2.410 2.387 0.259 -7 -1 35
H -3.750 -1.233 -1.029 13 -1 -6
H -3.467 -0.796 0.671 -15 5 12
H -2.852 -2.338 0.036 4 -10 -2
H -1.221 -0.125 1.275 -382 -199 225
H -0.583 -1.672 0.645 142 162 -59
H 0.002 -0.830 -1.868 -74 91 151
H -0.911 1.339 -1.003 15 -97 27
H 1.137 0.623 1.696 353 31 356
H 1.820 -0.841 0.970 -185 23 -110
H 2.906 0.657 -0.776 -40 0 14
H 3.524 0.828 0.867 -57 -19 18
H 1.580 2.527 -0.204 27 27 -26

Bond to hydrogen, length, relaxed length, force on H away from its neighbour:
C1–H10 1.085 1.085 -4
C1–H11 1.092 1.092 18
C1–H12 1.092 1.092 10
C3–H13 1.093 1.093 213
C3–H14 1.095 1.095 -129
O5–H15 0.962 0.962 -44
O6–H16 0.962 0.962 -20
C7–H17 1.090 1.090 204
C7–H18 1.090 1.090 -99
C8–H19 1.093 1.093 -22
C8–H20 1.088 1.088 -32
O9–H21 0.961 0.961 -7

## C#CC=C=C

Energy above the relaxed shape: 4405 meV

9
positions, forces
C 0.989 -2.038 -1.403 -1257 8881 5403
C 0.801 -0.849 -0.670 1448 -21057 -10786
C 0.705 0.239 -0.169 776 14287 5397
C -0.334 0.817 0.520 15826 -5736 -8693
C -1.302 1.085 1.041 -16942 5569 7434
H 0.922 -2.984 -1.865 33 -354 -106
H 1.692 0.872 -0.415 -2138 -642 962
H -2.193 1.609 0.440 1687 -1003 1093
H -1.623 0.952 2.100 566 52 -704

Bond to hydrogen, length, relaxed length, force on H away from its neighbour:
C1–H6 1.055 1.061 362
C3–H7 1.198 1.083 -2298
C5–H8 1.196 1.081 -2246
C5–H9 1.115 1.081 -838

## COCCC(=O)O[C@H](C)CNC(C)=O

Energy above the relaxed shape: 241 meV

31
positions, forces
C -0.765 -0.339 -3.191 22 29 -7
O -0.369 -0.874 -1.944 -5 -1 2
C 0.928 -1.438 -2.015 8 -35 32
C 1.254 -2.049 -0.668 -5 22 -44
C 1.220 -0.968 0.383 10 42 21
O 1.913 0.017 0.346 -8 -18 -9
O 0.301 -1.231 1.321 -13 -14 7
C -0.012 -0.178 2.269 30 9 -2
C -0.203 -0.828 3.617 -49 -7 -18
C -1.273 0.502 1.759 55 7 -1
N -1.086 1.081 0.448 118 128 -266
C -0.421 2.270 0.339 248 848 -358
C 0.046 2.703 -1.059 -934 -5893 61
O -0.206 2.985 1.302 -42 -90 231
H -0.798 -1.119 -3.956 -4 -7 1
H -1.758 0.082 -3.064 -12 -1 3
H -0.077 0.447 -3.516 -8 -13 4
H 0.959 -2.204 -2.796 -4 6 2
H 1.659 -0.660 -2.258 8 13 -8
H 2.262 -2.462 -0.703 10 -5 4
H 0.548 -2.838 -0.424 -9 -14 2
H 0.812 0.533 2.276 -9 -6 -3
H -0.465 -0.072 4.355 -1 6 5
H -1.002 -1.568 3.577 9 15 2
H 0.711 -1.321 3.938 29 -14 10
H -1.550 1.298 2.447 -5 13 4
H -2.082 -0.227 1.712 0 1 -11
H -1.017 0.446 -0.334 -8 -32 -34
H -0.693 2.310 -1.804 572 685 434
H 0.973 2.096 -1.242 -551 776 99
H 0.204 3.688 -1.116 548 3550 -160

Bond to hydrogen, length, relaxed length, force on H away from its neighbour:
C1–H15 1.093 1.093 4
C1–H16 1.086 1.086 11
C1–H17 1.094 1.094 -16
C3–H18 1.094 1.094 -6
C3–H19 1.095 1.095 16
C4–H20 1.090 1.090 11
C4–H21 1.087 1.087 16
C8–H22 1.088 1.088 -11
C9–H23 1.088 1.088 8
C9–H24 1.090 1.090 -17
C9–H25 1.087 1.087 34
C10–H26 1.088 1.088 13
C10–H27 1.090 1.090 0
N11–H28 1.010 1.010 46
C13–H29 1.121 1.088 -906
C13–H30 1.123 1.092 -890
C13–H31 0.999 1.085 3595

## NC/C=C/C(=O)OC[C@H]1CO1

Energy above the relaxed shape: 336 meV

22
positions, forces
N -2.570 2.605 -1.608 1183 -767 -2254
C -3.100 1.491 -0.872 -2146 549 1576
C -2.097 0.493 -0.465 -1276 -1413 857
C -0.804 0.580 -0.662 1250 353 -789
C 0.123 -0.485 -0.281 -268 -268 1172
O -0.228 -1.468 0.338 462 -49 -406
O 1.410 -0.201 -0.589 -910 109 -264
C 2.362 -1.184 -0.208 560 717 540
C 2.801 -0.948 1.219 909 2010 -307
C 2.266 -1.705 2.323 1019 56 91
O 3.610 -1.961 1.769 -632 -322 363
H -3.233 3.343 -1.768 -305 -28 121
H -2.285 2.253 -2.575 -451 797 1741
H -3.568 1.892 0.098 666 -408 -1151
H -3.979 0.971 -1.338 725 208 59
H -2.482 -0.404 0.072 268 712 -523
H -0.398 1.436 -1.152 279 434 -254
H 1.961 -2.171 -0.284 -219 -614 -256
H 3.185 -1.004 -0.895 109 -319 101
H 3.203 0.093 1.434 -664 -1215 -395
H 1.552 -2.457 2.110 -507 -615 -97
H 2.290 -1.295 3.319 -51 72 76

Bond to hydrogen, length, relaxed length, force on H away from its neighbour:
N1–H12 1.005 1.010 161
N1–H13 1.068 1.012 -1960
C2–H14 1.149 1.091 -1385
C2–H15 1.123 1.098 -689
C3–H16 1.114 1.084 -918
C4–H17 1.067 1.079 571
C8–H18 1.068 1.087 668
C8–H19 1.087 1.087 -34
C9–H20 1.136 1.085 -1423
C10–H21 1.059 1.082 798
C10–H22 1.077 1.081 97